Calculated isomers (gas phase, 298.15 K, from a machine-learned potential, ±0.7 kcal/mol)

**C10H10ClN**

isomer,enthalpy above the lowest of these (kcal/mol)
CCc1cc2cccc(Cl)c2[nH]1,0.0
CCc1cccc2cc(Cl)[nH]c12,4.0
CCc1ccc2c(Cl)c[nH]c2c1,5.0

**C13H13NO2S2**

isomer,enthalpy above the lowest of these (kcal/mol)
O=S(=O)(c1ccccc1)[C@H]1CCCc2scnc21,0.0
O=S(=O)(NCS)c1cccc(-c2ccccc2)c1,2.8
O=S(=O)(NCc1ccccc1)c1cccc(S)c1,3.1
O=S(=O)(Nc1ccc2c(c1)CCC2)c1cccs1,4.9
C=C[C@H](S/C=C/c1ccc(C#N)cc1)S(C)(=O)=O,35.1
C=C[C@H](S/C=C/S(C)(=O)=O)c1ccc(C#N)cc1,38.4